# Bond dissociation enthalpies, calculated (gas phase, 298.15 K, ±2 kJ/mol)

## N#Cc1cccc(CCF)c1

bond: radicals formed | bond dissociation enthalpy (kJ/mol)
C-C: [C]#N + FCCc1c[c]ccc1 | 558.8
C-C: N#Cc1c[c]ccc1 + [CH2]CF | 436.0
C-C: [CH2]c1cccc(C#N)c1 + [CH2]F | 334.7
C-F: [CH2]Cc1cccc(C#N)c1 + fluorine atom, [F] | 473.0
C-H: N#Cc1[c]ccc(CCF)c1 + hydrogen atom, [H] | 480.2
C-H: N#Cc1c[c]cc(CCF)c1 + hydrogen atom, [H] | 474.3
C-H: N#Cc1cc[c]c(CCF)c1 + hydrogen atom, [H] | 473.1
C-H: N#Cc1cccc([CH]CF)c1 + hydrogen atom, [H] | 377.2
C-H: N#Cc1cccc(C[CH]F)c1 + hydrogen atom, [H] | 418.1
C-H: N#Cc1[c]c(CCF)ccc1 + hydrogen atom, [H] | 478.0

## N#Cc1cccc(CCN)c1

C-C: [C]#N + NCCc1c[c]ccc1 | 559.9
C-C: N#Cc1c[c]ccc1 + [CH2]CN | 438.7
C-C: [CH2]c1cccc(C#N)c1 + [CH2]N | 299.1
C-N: [CH2]Cc1cccc(C#N)c1 + amino radical, [NH2] | 363.3
C-H: N#Cc1[c]ccc(CCN)c1 + hydrogen atom, [H] | 480.0
C-H: N#Cc1c[c]cc(CCN)c1 + hydrogen atom, [H] | 473.6
C-H: N#Cc1cc[c]c(CCN)c1 + hydrogen atom, [H] | 472.8
C-H: N#Cc1cccc([CH]CN)c1 + hydrogen atom, [H] | 374.8
C-H: N#Cc1cccc(C[CH]N)c1 + hydrogen atom, [H] | 385.1
N-H: N#Cc1cccc(CC[NH])c1 + hydrogen atom, [H] | 419.1
C-H: N#Cc1[c]c(CCN)ccc1 + hydrogen atom, [H] | 478.0

## N#Cc1cccc(CC[N+](=O)[O-])c1

C-C: [C]#N + O=[N+]([O-])CCc1c[c]ccc1 | 558.2
C-C: N#Cc1c[c]ccc1 + [CH2]C[N+](=O)[O-] | 437.3
C-C: [CH2]c1cccc(C#N)c1 + [CH2][N+](=O)[O-] | 328.7
C-H: N#Cc1[c]ccc(CC[N+](=O)[O-])c1 + hydrogen atom, [H] | 480.8
C-H: N#Cc1c[c]cc(CC[N+](=O)[O-])c1 + hydrogen atom, [H] | 475.4
C-H: N#Cc1cc[c]c(CC[N+](=O)[O-])c1 + hydrogen atom, [H] | 473.9
C-H: N#Cc1cccc([CH]C[N+](=O)[O-])c1 + hydrogen atom, [H] | 376.4
C-H: N#Cc1cccc(C[CH][N+](=O)[O-])c1 + hydrogen atom, [H] | 407.5
C-H: N#Cc1[c]c(CC[N+](=O)[O-])ccc1 + hydrogen atom, [H] | 478.2
C-N: [CH2]Cc1cccc(C#N)c1 + O=[N+][O-] | 258.7

## NC(=O)CCc1cccc(-c2ccccc2)c1

C-N: amino radical, [NH2] + O=[C]CCc1cccc(-c2ccccc2)c1 | 415.7
C-C: N[C]=O + [CH2]Cc1cccc(-c2ccccc2)c1 | 372.2
C-C: [CH2]C(N)=O + [CH2]c1cccc(-c2ccccc2)c1 | 316.6
C-C: [CH2]CC(N)=O + [c]1cccc(-c2ccccc2)c1 | 435.9
C-C: NC(=O)CCc1c[c]ccc1 + phenyl radical, [c]1ccccc1 | 495.1
N-H: [NH]C(=O)CCc1cccc(-c2ccccc2)c1 + hydrogen atom, [H] | 471.7
C-H: NC(=O)[CH]Cc1cccc(-c2ccccc2)c1 + hydrogen atom, [H] | 397.9
C-H: NC(=O)C[CH]c1cccc(-c2ccccc2)c1 + hydrogen atom, [H] | 370.9
C-H: NC(=O)CCc1[c]ccc(-c2ccccc2)c1 + hydrogen atom, [H] | 471.0
C-H: NC(=O)CCc1c[c]cc(-c2ccccc2)c1 + hydrogen atom, [H] | 470.2
C-H: NC(=O)CCc1cc[c]c(-c2ccccc2)c1 + hydrogen atom, [H] | 471.1
C-H: NC(=O)CCc1cccc(-c2[c]cccc2)c1 + hydrogen atom, [H] | 471.4
C-H: NC(=O)CCc1cccc(-c2c[c]ccc2)c1 + hydrogen atom, [H] | 470.6
C-H: NC(=O)CCc1cccc(-c2cc[c]cc2)c1 + hydrogen atom, [H] | 472.3
C-H: NC(=O)CCc1[c]c(-c2ccccc2)ccc1 + hydrogen atom, [H] | 470.8